Isomers of C15H33ClN5O2P, computed (gas phase, 298.15 K, ±1.4 kJ/mol):

isomer,relative enthalpy (kJ/mol)
CC(=O)NC[C@@](CN(C)C)([C@@H](Cl)P(C)C)N1CC[C@H](CN)[C@H]1NO,0.0
CC(=O)NC[C@@](CN(C)C)([C@H](Cl)P(C)C)N1CC[C@@H](CN)[C@H]1NO,0.3
CC(=O)NC[C@@](CN(C)C)([C@@H](Cl)P(C)C)N1CC[C@H](CN)[C@@H]1NO,12.6
CC(=O)NC[C@@](CN(C)C)([C@H](Cl)P(C)C)N1CC[C@@H](CN)[C@@H]1NO,14.6